**Calculated conformers of C[C@H](OCC(=O)Nc1ncnc(Cl)c1SCF)N(N)C(C)(C)C (gas phase, atoms numbered as in the SMILES, hydrogens last, machine-learned potential, ±0.1 kcal/mol)**

| conformer | shape | energy above the lowest (kcal/mol) |
| --- | --- | --- |
| 1 | C1-C2-O3-C4 176°; C2-O3-C4-C5 90°; O3-C4-C5-O6 23°; C4-C5-N7-C8 -6°; C5-N7-C8-N9 -2°; hydrogen bond N19-H···O6 2.06 Å | 0.00 |
| 2 | C1-C2-O3-C4 51°; C2-O3-C4-C5 170°; O3-C4-C5-O6 122°; C4-C5-N7-C8 -23°; C5-N7-C8-N9 -18° | 1.25 |
| 3 | C1-C2-O3-C4 56°; C2-O3-C4-C5 -99°; O3-C4-C5-O6 0°; C4-C5-N7-C8 -3°; C5-N7-C8-N9 0° | 1.85 |
| 4 | C1-C2-O3-C4 176°; C2-O3-C4-C5 -77°; O3-C4-C5-O6 158°; C4-C5-N7-C8 -175°; C5-N7-C8-N9 13°; hydrogen bond N7-H···O3 2.13 Å | 3.91 |
| 5 | C1-C2-O3-C4 -63°; C2-O3-C4-C5 -151°; O3-C4-C5-O6 -173°; C4-C5-N7-C8 179°; C5-N7-C8-N9 7°; hydrogen bond N7-H···O3 2.00 Å | 7.09 |